A relaxed molecule: computed positions (bohr); atoms in the order of the SMILES, hydrogens last

CS(=O)(=O)NC(=S)Nc1ccncc1:

Bonds of each atom but hydrogen, with their lengths:
C1: S2 3.328, H15 2.055, H16 2.055, H17 2.053
S2: C1 3.328, O3 2.703, O4 2.684, N5 3.128
O3: S2 2.703
O4: S2 2.684
N5: S2 3.128, C6 2.663, H18 1.913
C6: N5 2.663, S7 3.109, N8 2.546
S7: C6 3.109
N8: C6 2.546, C9 2.650, H19 1.919
C9: N8 2.650, C10 2.627, C14 2.639
C10: C9 2.627, C11 2.633, H20 2.032
C11: C10 2.633, N12 2.516, H21 2.044
N12: C11 2.516, C13 2.527
C13: N12 2.527, C14 2.614, H22 2.046
C14: C9 2.639, C13 2.614, H23 2.046

Double bonds: S2=O3, S2=O4, C6=S7
Aromatic bonds: C9:C10, C9:C14, C10:C11, C11:N12, N12:C13, C13:C14

Angles: C1–S2–O3 108°, C1–S2–O4 109°, C1–S2–N5 105°, O3–S2–O4 121°, O3–S2–N5 107°, O4–S2–N5 105°, S2–N5–C6 126°, N5–C6–S7 118°, N5–C6–N8 113°, S7–C6–N8 130°, C6–N8–C9 131°, N8–C9–C10 126°, N8–C9–C14 116°, C10–C9–C14 118°, C9–C10–C11 118°, C10–C11–N12 125°, C11–N12–C13 116°, N12–C13–C14 124°, C9–C14–C13 119°

atom x y z
C1 -3.569 -4.229 2.556
S2 -3.039 -1.585 4.507
O3 -4.080 0.574 3.257
O4 -3.706 -2.198 7.033
N5 0.069 -1.235 4.531
C6 1.626 -0.767 2.422
S7 4.451 -2.065 2.380
N8 0.529 0.780 0.723
C9 1.329 1.614 -1.662
C10 3.597 1.002 -2.838
C11 4.043 2.003 -5.232
N12 2.468 3.512 -6.486
C13 0.303 4.083 -5.315
C14 -0.350 3.196 -2.944
H15 -2.762 -3.852 0.704
H16 -5.605 -4.466 2.416
H17 -2.703 -5.874 3.426
H18 0.935 -2.335 5.834
H19 -1.189 1.454 1.249
H20 4.975 -0.193 -1.943
H21 5.796 1.549 -6.181
H22 -0.979 5.312 -6.330
H23 -2.137 3.725 -2.100